Computed reaction thermochemistry (isolated molecules, 298.15 K, machine-learned potential, ±3 kJ/mol):

reaction,type,reaction enthalpy (kJ/mol),Gibbs energy of reaction (kJ/mol)
C#CN1CCC(Cl)CC1 + O = C#CN1CCC(O)CC1 + Cl,exchange of chlorine for hydroxyl,22.8,24.8
C#CN1CCC(Cl)CC1 = C#CN1CC=CCC1 + Cl,loss of hydrogen chloride,69.4,23.2
C#CN1CCC(Cl)CC1 + [H][H] = C=CN1CCC(Cl)CC1,hydrogenation of the C#C bond to C=C,-195.6,-156.8
C#CN1CCC(Cl)CC1 + ClCl = C#CN1CCC(Cl)CC1Cl + Cl,chlorination of a saturated carbon,-124.2,-120.9
C=C(C)COC(=O)C=CP(C)C + ClCl = C=C(CCl)COC(=O)C=CP(C)C + Cl,chlorination of a saturated carbon,-114.0,-109.8
C=C(C)COC(=O)C=CP(C)C + O = CC(CO)COC(=O)C=CP(C)C,addition of water to the C=C bond,-37.3,13.0
C=C(C)COC(=O)C=CP(C)C + Br = CC(CBr)COC(=O)C=CP(C)C,addition of hydrogen bromide to the C=C bond,-68.8,-20.3
C=C(C)COC(=O)C=CP(C)C + C = C=CCOC(=O)C=CP(C)C + CC,exchange of groups with methane,27.5,23.1
CC(=O)OCNC(=O)c1cccc(N)c1 + ClCl = CC(=O)OCNC(=O)c1cc(N)ccc1Cl + Cl,chlorination of the aromatic ring,-110.9,-107.6
CC(=O)OCNC(=O)c1cccc(N)c1 + O[N+](=O)[O-] = CC(=O)OCNC(=O)c1cc(N)cc([N+](=O)[O-])c1 + O,nitration of the aromatic ring with nitric acid,-126.0,-119.1
CC(=O)OCNC(=O)c1cccc(N)c1 + O = CC(=O)O + Nc1cccc(C(=O)NCO)c1,hydrolysis of the C(=O)-O bond,9.8,2.7
CC(=O)OCNC(=O)c1cccc(N)c1 + O = CC(=O)OCN + Nc1cccc(C(=O)O)c1,hydrolysis of the C(=O)-N bond,18.5,8.2